A molecule relaxed and distorted: calculated positions (Å); atoms in the order of the SMILES, hydrogens last

## CN(C)c1cccnc1P(=O)(O)O

1.028 eV higher:
{"atoms": ["C", "N", "C", "C", "C", "C", "C", "N", "C", "P", "O", "O", "O", "H", "H", "H", "H", "H", "H", "H", "H", "H", "H", "H"],
 "positions": [[0.063, -2.133, 0.731], [0.134, -1.231, -0.427], [1.002, -1.921, -1.276], [0.449, 0.102, -0.05], [1.728, 0.648, -0.113], [1.922, 1.969, 0.276], [0.836, 2.712, 0.708], [-0.403, 2.213, 0.746], [-0.589, 0.941, 0.376], [-2.324, 0.409, 0.37], [-2.635, -0.67, 1.299], [-2.655, 0.088, -1.147], [-3.06, 1.78, 0.57], [1.054, -2.267, 1.183], [-0.301, -3.101, 0.391], [-0.635, -1.743, 1.464], [0.587, -2.715, -1.803], [1.104, -1.092, -2.279], [2.023, -2.008, -1.061], [2.564, 0.058, -0.461], [2.904, 2.417, 0.238], [0.948, 3.743, 1.012], [-2.341, -0.798, -1.357], [-2.392, 2.457, 0.776]]}

Relaxed:
{"atoms": ["C", "N", "C", "C", "C", "C", "C", "N", "C", "P", "O", "O", "O", "H", "H", "H", "H", "H", "H", "H", "H", "H", "H", "H"],
 "positions": [[0.063, -2.133, 0.731], [0.134, -1.231, -0.427], [1.018, -1.783, -1.443], [0.449, 0.102, -0.05], [1.728, 0.648, -0.113], [1.922, 1.969, 0.276], [0.836, 2.712, 0.708], [-0.403, 2.213, 0.746], [-0.589, 0.941, 0.376], [-2.324, 0.409, 0.37], [-2.635, -0.67, 1.299], [-2.655, 0.088, -1.147], [-3.06, 1.78, 0.57], [1.054, -2.267, 1.183], [-0.301, -3.101, 0.391], [-0.635, -1.743, 1.464], [0.587, -2.715, -1.803], [1.104, -1.092, -2.279], [2.023, -2.008, -1.061], [2.564, 0.058, -0.461], [2.904, 2.417, 0.238], [0.948, 3.743, 1.012], [-2.341, -0.798, -1.357], [-2.392, 2.457, 0.776]]}